# Reaction energies (computed, isolated molecules, 298.15 K, ±0.6 kcal/mol)

reaction: ΔH (kcal/mol) | Gibbs energy of reaction (kcal/mol)
Clc1ccoc1 + ClCl -> Clc1ccoc1Cl + Cl: -25.8 | -25.4
Clc1ccoc1 + ClCl -> Clc1cocc1Cl + Cl: -25.0 | -24.2
Clc1ccoc1 + O[N+](=O)[O-] -> O=[N+]([O-])c1cc(Cl)co1 + O: -23.9 | -22.7
Clc1ccoc1 + O[N+](=O)[O-] -> O=[N+]([O-])c1cocc1Cl + O: -22.9 | -21.6